## Computed enthalpies of isomers of C11H15ClO6S (isolated molecules, 298.15 K, ±1.2 kJ/mol)

isomer,relative enthalpy (kJ/mol)
C#CC[C@]1(C(=O)O[C@H](Cl)OCS(C)(=O)=O)CCCO1,1
C#CC[C@]1(C(=O)O[C@@H](Cl)OCS(C)(=O)=O)CCCO1,0